**Conformers (calculated, gas phase, atoms numbered as in the SMILES, hydrogens last, ±0.4 kJ/mol)**

C=C(/C=C\OC(F)(F)F)c1ccc(F)cc1:

conformer  shape                                                                       ΔE (kJ/mol)
1          C1-C2-C3-C4 -30°; C3-C4-O5-C6 -165°; C4-O5-C6-F7 -180°; C1-C2-C10-C11 144°  0.00
2          C1-C2-C3-C4 27°; C3-C4-O5-C6 170°; C4-O5-C6-F7 61°; C1-C2-C10-C11 36°       0.03
3          C1-C2-C3-C4 -157°; C3-C4-O5-C6 -166°; C4-O5-C6-F7 -61°; C1-C2-C10-C11 48°   0.32

C=C(/C=C/OC(F)(F)F)c1ccccc1:

conformer  shape                                                                      ΔE (kJ/mol)
1          C1-C2-C3-C4 -180°; C3-C4-O5-C6 180°; C4-O5-C6-F7 60°; C1-C2-C10-C11 90°    0.00
2          C1-C2-C3-C4 -42°; C3-C4-O5-C6 169°; C4-O5-C6-F7 -179°; C1-C2-C10-C11 148°  3.14
3          C1-C2-C3-C4 -44°; C3-C4-O5-C6 156°; C4-O5-C6-F7 179°; C1-C2-C10-C11 -33°   3.23
4          C1-C2-C3-C4 -180°; C3-C4-O5-C6 0°; C4-O5-C6-F7 61°; C1-C2-C10-C11 90°      5.75
5          C1-C2-C3-C4 44°; C3-C4-O5-C6 5°; C4-O5-C6-F7 178°; C1-C2-C10-C11 -148°     8.13

C=C(/C=C\OC(F)(F)F)c1ccccc1:

conformer  shape                                                                       ΔE (kJ/mol)
1          C1-C2-C3-C4 27°; C3-C4-O5-C6 169°; C4-O5-C6-F7 61°; C1-C2-C10-C11 -142°     0.00
2          C1-C2-C3-C4 -30°; C3-C4-O5-C6 -162°; C4-O5-C6-F7 -180°; C1-C2-C10-C11 143°  0.04
3          C1-C2-C3-C4 35°; C3-C4-O5-C6 170°; C4-O5-C6-F7 62°; C1-C2-C10-C11 34°       0.14
4          C1-C2-C3-C4 -36°; C3-C4-O5-C6 -164°; C4-O5-C6-F7 58°; C1-C2-C10-C11 145°    0.18
5          C1-C2-C3-C4 156°; C3-C4-O5-C6 168°; C4-O5-C6-F7 -180°; C1-C2-C10-C11 131°   0.79

C=C(/C=C/OC(F)(F)F)c1ccncc1:

conformer  shape                                                                     ΔE (kJ/mol)
1          C1-C2-C3-C4 180°; C3-C4-O5-C6 -179°; C4-O5-C6-F7 180°; C1-C2-C10-C11 91°  0.00
2          C1-C2-C3-C4 42°; C3-C4-O5-C6 -170°; C4-O5-C6-F7 180°; C1-C2-C10-C11 30°   2.53
3          C1-C2-C3-C4 -43°; C3-C4-O5-C6 157°; C4-O5-C6-F7 60°; C1-C2-C10-C11 148°   2.62
4          C1-C2-C3-C4 180°; C3-C4-O5-C6 0°; C4-O5-C6-F7 -180°; C1-C2-C10-C11 91°    5.65
5          C1-C2-C3-C4 45°; C3-C4-O5-C6 3°; C4-O5-C6-F7 60°; C1-C2-C10-C11 -150°     7.41

C=C(/C=C\OC(F)(F)F)c1ccncc1:

conformer  shape                                                                     ΔE (kJ/mol)
1          C1-C2-C3-C4 -28°; C3-C4-O5-C6 -167°; C4-O5-C6-F7 59°; C1-C2-C10-C11 144°  0.00
2          C1-C2-C3-C4 27°; C3-C4-O5-C6 170°; C4-O5-C6-F7 61°; C1-C2-C10-C11 -144°   0.00
3          C1-C2-C3-C4 151°; C3-C4-O5-C6 160°; C4-O5-C6-F7 179°; C1-C2-C10-C11 -44°  0.50

C=C(/C=C\OC)C(C)=O:

conformer  shape                                                  ΔE (kJ/mol)
1          C1-C2-C3-C4 1°; C3-C4-O5-C6 178°; C1-C2-C7-C8 0°       0.00
2          C1-C2-C3-C4 159°; C3-C4-O5-C6 -168°; C1-C2-C7-C8 123°  12.85

19
C=C(/C=C\OC)C(C)=O conformer 1, 0.00 kJ/mol
C 0.9016 -1.0646 0.1134
C -0.1767 -0.5857 -0.5371
C -0.8494 0.6759 -0.2501
C -0.5231 1.5914 0.6713
O 0.5294 1.4697 1.5155
C 0.7022 2.5812 2.3821
C -0.7769 -1.3746 -1.6637
C -0.1645 -2.7001 -2.0469
O -1.7451 -0.9515 -2.2645
H 1.3542 -0.5193 0.9249
H 1.3412 -2.0096 -0.1666
H -1.7137 0.8973 -0.8570
H -1.1092 2.4967 0.7828
H 1.5589 2.3584 3.0089
H -0.1793 2.7228 3.0082
H 0.8952 3.4889 1.8097
H 0.8724 -2.5715 -2.3548
H -0.7388 -3.1131 -2.8696
H -0.1785 -3.3924 -1.2064

19
C=C(/C=C\OC)C(C)=O conformer 2, 12.85 kJ/mol
C -1.9399 -1.9383 0.7728
C -1.0247 -1.0079 0.4633
C 0.3931 -1.3369 0.3463
C 1.3127 -0.6222 -0.3149
O 1.0260 0.5602 -0.9081
C 2.0377 1.0374 -1.7818
C -1.5137 0.4064 0.3003
C -0.8790 1.4582 1.1751
O -2.4543 0.6625 -0.4189
H -1.6535 -2.9652 0.9549
H -2.9860 -1.6784 0.8419
H 0.7259 -2.2737 0.7712
H 2.3400 -0.9588 -0.3960
H 1.7186 2.0169 -2.1205
H 2.1502 0.3737 -2.6395
H 2.9907 1.1243 -1.2578
H -0.9647 2.4296 0.6970
H 0.1587 1.2328 1.4018
H -1.4379 1.4794 2.1127